Reaction enthalpies from bond strengths, computed (isolated molecules, 298.15 K, bond dissociation enthalpies in kJ/mol, machine-learned potential, ±2 kJ/mol)

N#CCCC(=O)C=C(O)C1CCC1 + water, O -> N#CCO + CC(=O)C=C(O)C1CCC1: ΔH 71.4 kJ/mol
  broken: C-C in N#CCCC(=O)C=C(O)C1CCC1 323.9, O-H in water, O 496.4
  formed: C-O in N#CCO 348.4, C-H in CC(=O)C=C(O)C1CCC1 400.5

[SiH3]C(Br)Cc1ccncc1 + ammonia, N -> Nc1ccncc1 + CC([SiH3])Br: ΔH 8.7 kJ/mol
  broken: C-C in [SiH3]C(Br)Cc1ccncc1 415.0, N-H in ammonia, N 448.6
  formed: C-N in Nc1ccncc1 443.0, C-H in CC([SiH3])Br 411.9